**Enthalpies of isomers, computed (gas phase, 298.15 K, ±0.3 kcal/mol)**

C6H7FN2:

isomer: relative enthalpy (kcal/mol)
Fc1cc(C2CC2)[nH]n1: 35.1
C=CCc1cc(F)[nH]n1: 32.6
CCc1nnccc1F: 26.6
NNc1ccc(F)cc1: 25.0
CCc1ccc(F)nn1: 23.2
NCc1ccncc1F: 9.3
NCc1ccc(F)cn1: 8.0
NCc1cnccc1F: 7.8
NCc1cc(F)ccn1: 5.5
NCc1cccnc1F: 2.8
NCc1ccnc(F)c1: 2.6
Cc1ncc(F)cc1N: 0.0

C12H17NOS:

COc1ccsc1/C=C\C1CCNCC1: 1.4
COc1ccsc1/C=C/C1CCNCC1: 0.0